# Electron affinities of radicals, computed (isolated molecules, 298.15 K, from a machine-learned potential, ±2 kJ/mol)

radical: anion | electron affinity (kJ/mol)
- CSC=CCC[NH]: CSC=CCC[NH-] | 89
- [CH2]C(=O)NC1C=C1Cc1ccccc1: [CH2-]C(=O)NC1C=C1Cc1ccccc1 | 165
- COC(=O)C([NH])C(=O)OCSC: COC(=O)C([NH-])C(=O)OCSC | 165
- COC(=O)[C](N)C(=O)OCSC: COC(=O)[C-](N)C(=O)OCSC | 190
- CC(=O)[N]C1C=C1Cc1ccccc1: CC(=O)[N-]C1C=C1Cc1ccccc1 | 246